**Conformers, computed (gas phase, atoms numbered as in the SMILES, hydrogens last, machine-learned potential, ±0.1 kcal/mol)**

**N/C=N/OC(=O)Cc1ccc(Cl)cc1**

conformer: shape, ΔE (kcal/mol)
1: H15-N1-C2-N3 -14°; C2-N3-O4-C5 -152°; N3-O4-C5-O6 3°; O4-C5-C7-C8 -91°; C5-C7-C8-C9 -65°, 0.00
2: H15-N1-C2-N3 -14°; C2-N3-O4-C5 -166°; N3-O4-C5-O6 0°; O4-C5-C7-C8 -89°; C5-C7-C8-C9 111°, 0.03
3: H15-N1-C2-N3 14°; C2-N3-O4-C5 175°; N3-O4-C5-O6 -3°; O4-C5-C7-C8 -90°; C5-C7-C8-C9 111°, 0.14
4: H15-N1-C2-N3 152°; C2-N3-O4-C5 166°; N3-O4-C5-O6 180°; O4-C5-C7-C8 -75°; C5-C7-C8-C9 130°, 0.18

**CSC[C@@H](Br)c1ccc(N)cc1**

1: C1-S2-C3-C4 85°; S2-C3-C4-Br5 170°; C3-C4-C6-C7 113°; C8-C9-N10-H21 156°, 0.00
2: C1-S2-C3-C4 -66°; S2-C3-C4-Br5 177°; C3-C4-C6-C7 -45°; C8-C9-N10-H21 158°, 1.46
3: C1-S2-C3-C4 -166°; S2-C3-C4-Br5 177°; C3-C4-C6-C7 125°; C8-C9-N10-H21 -26°, 2.04
4: C1-S2-C3-C4 -99°; S2-C3-C4-Br5 68°; C3-C4-C6-C7 123°; C8-C9-N10-H21 26°, 2.50
5: C1-S2-C3-C4 69°; S2-C3-C4-Br5 64°; C3-C4-C6-C7 -58°; C8-C9-N10-H21 -27°, 2.55

**COC(=O)CC(N)=S**

1: C1-O2-C3-O4 -1°; O2-C3-C5-C6 141°; C3-C5-C6-N7 34°; C5-C6-N7-H14 -10°; hydrogen bond N7-H···O4 1.97 Å, 0.00
2: C1-O2-C3-O4 1°; O2-C3-C5-C6 68°; C3-C5-C6-N7 -47°; C5-C6-N7-H14 4°, 2.69
3: C1-O2-C3-O4 175°; O2-C3-C5-C6 102°; C3-C5-C6-N7 53°; C5-C6-N7-H14 -9°; hydrogen bond N7-H···O4 2.19 Å, 6.96

15
COC(=O)CC(N)=S conformer 1, 0.00 kcal/mol
C 1.2589 -2.2052 -1.0564
O 0.9862 -1.3619 0.0734
C 0.0056 -0.4804 -0.1150
O -0.6027 -0.3776 -1.1567
C -0.2587 0.3205 1.1358
C -0.5667 1.7928 0.9389
N -1.2484 2.1000 -0.1667
S -0.1325 2.8928 2.0838
H 0.3750 -2.7822 -1.3134
H 1.5544 -1.6017 -1.9097
H 2.0673 -2.8537 -0.7428
H 0.5699 0.2233 1.8272
H -1.1358 -0.1298 1.6090
H -1.3996 1.3982 -0.8764
H -1.4728 3.0650 -0.3309

15
COC(=O)CC(N)=S conformer 2, 2.69 kcal/mol
C 1.5003 -1.8524 -0.4406
O 0.3653 -0.9734 -0.4411
C 0.6690 0.3289 -0.6468
O 1.7885 0.7189 -0.8305
C -0.5652 1.1984 -0.6359
C -1.2528 1.3323 0.7117
N -1.4524 0.1844 1.3729
S -1.7595 2.7924 1.2672
H 2.2098 -1.5505 0.3244
H 1.1041 -2.8397 -0.2345
H 1.9883 -1.8288 -1.4106
H -1.2879 0.7690 -1.3330
H -0.2845 2.1868 -0.9770
H -1.0994 -0.6865 1.0152
H -1.9234 0.2203 2.2588

15
COC(=O)CC(N)=S conformer 3, 6.96 kcal/mol
C -0.7425 2.0376 -0.5290
O -1.5953 0.9507 -0.1457
C -1.1404 -0.3048 -0.1796
O -1.8315 -1.2002 0.2386
C 0.2590 -0.5783 -0.6993
C 1.2100 -0.8041 0.4635
N 0.8004 -1.7450 1.3196
S 2.6159 0.0367 0.6120
H 0.2188 1.9847 -0.0227
H -0.6020 2.0517 -1.6078
H -1.2707 2.9325 -0.2217
H 0.6614 0.2032 -1.3293
H 0.1906 -1.5028 -1.2717
H -0.1262 -2.1356 1.2345
H 1.3524 -1.9265 2.1386

**CC(C)(C)N1C[C@@H](S(C)(=O)=O)CC1=O**

1: C1-C2-N5-C6 100°; C6-C7-S8-C9 62°, 0.00
2: C1-C2-N5-C6 141°; C6-C7-S8-C9 -177°, 0.32
3: C1-C2-N5-C6 23°; C6-C7-S8-C9 -62°, 1.19
4: C1-C2-N5-C6 103°; C6-C7-S8-C9 -177°, 1.33
5: C1-C2-N5-C6 -96°; C6-C7-S8-C9 68°, 2.10

**FC(F)(F)Oc1nnco1**

1: F1-C2-O5-C6 -180°; C2-O5-C6-N7 1°, 0.00
2: F1-C2-O5-C6 -61°; C2-O5-C6-N7 -179°, 1.96

11
FC(F)(F)Oc1nnco1 conformer 1, 0.00 kcal/mol
F 0.7952 -1.3704 -2.7148
C 0.8594 -1.1228 -1.4250
F 2.0622 -0.6751 -1.1269
F 0.6342 -2.2358 -0.7563
O -0.1117 -0.1768 -1.1769
C -0.2506 0.2509 0.0830
N 0.3862 -0.0639 1.1494
N -0.2139 0.7185 2.1555
C -1.1304 1.4011 1.5745
O -1.2221 1.1598 0.2347
H -1.8086 2.1144 2.0028

11
FC(F)(F)Oc1nnco1 conformer 2, 1.96 kcal/mol
F 1.7978 -0.1565 1.3531
C 1.1744 -1.2197 0.8725
F 0.1568 -1.5051 1.6684
F 2.0049 -2.2348 0.8507
O 0.7674 -1.0279 -0.4224
C -0.1032 -0.0473 -0.7013
N -0.5628 0.1977 -1.8715
N -1.4200 1.2972 -1.6857
C -1.3760 1.5810 -0.4371
O -0.5471 0.7604 0.2751
H -1.8924 2.3550 0.0982

**c1ccc(C[N@@]2C[C@@H]2C2CCC2)cc1**

1: C3-C4-C5-N6 121°; C4-C5-N6-C7 -154°; C7-C8-C9-C10 -33°, 0.00
2: C3-C4-C5-N6 112°; C4-C5-N6-C7 -151°; C7-C8-C9-C10 -143°, 0.56
3: C3-C4-C5-N6 131°; C4-C5-N6-C7 -149°; C7-C8-C9-C10 -155°, 0.74
4: C3-C4-C5-N6 154°; C4-C5-N6-C7 -152°; C7-C8-C9-C10 96°, 0.77